A relaxed molecule, computed positions (Å). Atoms in the order of the SMILES, hydrogens last

O=C[C@@H](/C=C\C1CCC1)c1ccccc1

atom x y z
O1 1.267 -0.425 2.096
C2 0.208 -0.002 1.704
C3 -0.010 0.617 0.333
C4 -0.886 -0.319 -0.471
C5 -0.487 -1.504 -0.946
C6 0.855 -2.118 -0.779
C7 0.944 -3.495 -0.066
C8 2.058 -3.886 -1.059
C9 1.524 -2.789 -2.004
C10 -0.609 1.992 0.503
C11 0.155 3.127 0.236
C12 -0.375 4.399 0.424
C13 -1.675 4.551 0.890
C14 -2.443 3.425 1.167
C15 -1.913 2.154 0.974
H16 -0.695 -0.055 2.340
H17 0.975 0.705 -0.126
H18 -1.904 0.005 -0.653
H19 -1.207 -2.093 -1.507
H20 1.555 -1.431 -0.303
H21 0.038 -4.075 -0.243
H22 1.169 -3.489 0.999
H23 2.079 -4.910 -1.426
H24 3.041 -3.626 -0.669
H25 2.238 -2.200 -2.576
H26 0.766 -3.189 -2.680
H27 1.168 3.012 -0.124
H28 0.228 5.268 0.203
H29 -2.087 5.538 1.039
H30 -3.455 3.534 1.533
H31 -2.523 1.286 1.188